# Geometry and vibrations of ON[C@H]1CCC[C@H]2CCCC[C@H]2[C@H]1SCc1ccccc1, C18H27NOS, calculated (gas phase, Å, at the energy minimum)

Harmonic vibrations (cm^-1): 19, 49, 62, 66, 80, 101, 126, 137, 154, 168, 186, 198, 212, 246, 262, 281, 293, 302, 338, 358, 370, 386, 409, 449, 461, 474, 496, 543, 553, 558, 573, 627, 638, 703, 710, 723, 761, 780, 784, 826, 828, 855, 865, 878, 888, 897, 916, 931, 942, 951, 969, 985, 994, 1003, 1018, 1028, 1034, 1049, 1051, 1061, 1074, 1097, 1112, 1114, 1125, 1139, 1147, 1164, 1171, 1178, 1180, 1197, 1202, 1231, 1244, 1249, 1266, 1271, 1276, 1281, 1290, 1302, 1319, 1328, 1337, 1341, 1346, 1360, 1362, 1367, 1372, 1379, 1384, 1390, 1395, 1398, 1405, 1413, 1467, 1486, 1490, 1490, 1493, 1495, 1497, 1505, 1509, 1520, 1532, 1634, 1653, 2977, 2997, 3012, 3021, 3022, 3023, 3026, 3033, 3036, 3043, 3046, 3055, 3062, 3066, 3069, 3070, 3081, 3084, 3093, 3111, 3166, 3167, 3183, 3194, 3205, 3421, 3839
Zero-point energy: 266.9 kcal/mol
Entropy at 298.15 K (vibrations below 60 cm^-1 counted as 60): 603.0 J/(mol K)
Rotational constants (GHz): 0.494, 0.203, 0.174

48
C18H27NOS
C 2.942 -1.051 -0.599
C -0.115 -1.920 -0.246
H 1.794 2.461 3.312
H 2.983 -3.090 -1.257
C -3.125 0.638 -2.198
H -0.881 -0.121 0.533
H -6.119 -0.157 -0.825
C 2.357 -2.462 -0.622
C 1.163 -0.133 1.104
C 3.267 1.169 0.504
H 1.021 -0.902 1.874
C 3.293 1.928 1.834
H -4.870 -0.347 -2.954
C 2.056 1.608 2.687
C 0.064 -0.422 0.073
H 2.609 -0.508 -1.488
O -2.424 -1.804 0.119
H 0.648 -3.581 -1.306
H 2.696 1.722 -0.244
H 0.890 -2.057 -2.137
H -0.895 2.421 -0.337
H -0.096 -2.444 0.714
H 3.338 3.001 1.637
C -2.523 1.264 -1.105
C -5.116 0.238 -0.901
C 2.652 -0.224 0.652
H -0.039 1.144 2.354
H 3.183 -0.717 1.475
C -3.233 1.368 0.087
S 0.170 0.570 -1.458
C -4.412 0.130 -2.099
H 4.199 1.675 2.388
H -5.062 0.941 1.125
N -1.421 -2.212 -0.833
H -2.773 1.851 0.940
H -1.037 2.454 -2.091
H -2.576 0.551 -3.128
H -1.555 -1.557 -1.603
C 0.932 -2.539 -1.156
H -2.958 -2.596 0.199
H 2.403 -2.900 0.381
H 2.271 0.778 3.366
H 0.752 1.986 1.029
H 4.029 -1.117 -0.680
H 4.281 1.074 0.110
C -4.524 0.858 0.191
C -1.133 1.817 -1.211
C 0.893 1.213 1.789